Proton affinities, computed (isolated molecules, 298.15 K, from a machine-learned potential, ±2 kJ/mol)

c1cc2nsnc2nn1

{"ion_formed": "c1cc2nsnc2n[nH+]1", "atom": "N", "proton_affinity_kj_per_mol": 893}
{"ion_formed": "c1cc2nsnc2[nH+]n1", "atom": "N", "proton_affinity_kj_per_mol": 888}
{"ion_formed": "c1cc2ns[nH+]c2nn1", "atom": "N", "proton_affinity_kj_per_mol": 809}
{"ion_formed": "c1cc2[nH+]snc2nn1", "atom": "N", "proton_affinity_kj_per_mol": 799}

c1cc2occc2nn1

{"ion_formed": "c1cc2occc2n[nH+]1", "atom": "N", "proton_affinity_kj_per_mol": 938}
{"ion_formed": "c1cc2occc2[nH+]n1", "atom": "N", "proton_affinity_kj_per_mol": 926}